**Reaction thermochemistry, calculated (isolated molecules, 298.15 K, ±0.03 eV)**

reaction                                                                                                   ΔH (eV)  ΔG (eV)
CC(=O)c1ccncc1C(C)C + methane (C) ⇌ CC(=O)c1ccncc1C + propane (CCC)                                        0.094    0.020
CC(=O)c1ccncc1C(C)C + chlorine (ClCl) ⇌ CC(C)c1cnccc1C(=O)CCl + hydrogen chloride (Cl)                     -1.057   -1.027
CC(=O)c1ccncc1C(F)(F)F + chlorine (ClCl) ⇌ CC(=O)c1ccnc(Cl)c1C(F)(F)F + hydrogen chloride (Cl)             -1.136   -1.112
CC(=O)c1ccncc1C(F)(F)F + methylamine (CN) ⇌ CN=C(C)c1ccncc1C(F)(F)F + water (O)                            -0.133   -0.078
CC(=O)c1ccncc1C(N)=O + methanol (CO) ⇌ COC(C)(O)c1ccncc1C(N)=O                                             -0.430   0.192
CC(=O)c1ccncc1C(N)=O + chlorine (ClCl) ⇌ CC(=O)c1ccnc(Cl)c1C(N)=O + hydrogen chloride (Cl)                 -1.229   -1.193
CC(=O)c1ccncc1Cc1ccccc1 + nitric acid (O[N+](=O)[O-]) ⇌ CC(=O)c1ccnc([N+](=O)[O-])c1Cc1ccccc1 + water (O)  -1.156   -1.091
CC(=O)c1ccncc1Cc1ccccc1 + nitric acid (O[N+](=O)[O-]) ⇌ CC(=O)c1ccncc1Cc1ccccc1[N+](=O)[O-] + water (O)    -1.216   -1.126
CC(=O)c1ccncc1Cl + water (O) ⇌ CC(O)(O)c1ccncc1Cl                                                          -0.222   0.296
CC(=O)c1ccncc1Cl + hydrogen cyanide (C#N) ⇌ CC(O)(C#N)c1ccncc1Cl                                           -0.406   0.110
CC(=O)c1ccncc1F + hydrogen cyanide (C#N) ⇌ CC(O)(C#N)c1ccncc1F                                             -0.337   0.152
CC(=O)c1ccncc1F + methylamine (CN) ⇌ CN=C(C)c1ccncc1F + water (O)                                          -0.064   -0.023
CC(=O)c1ccncc1N(C)C + chlorine (ClCl) ⇌ CN(C)c1cnccc1C(=O)CCl + hydrogen chloride (Cl)                     -1.088   -1.044
CC(=O)c1ccncc1N(C)C + chlorine (ClCl) ⇌ CC(=O)c1ccncc1N(C)CCl + hydrogen chloride (Cl)                     -1.394   -1.363
CC(=O)c1ccncc1O + methane (C) ⇌ ethane (CC) + O=Cc1ccncc1O                                                 0.427    0.395
CC(=O)c1ccncc1O + methylamine (CN) ⇌ CN=C(C)c1ccncc1O + water (O)                                          -0.124   -0.073
CC(=O)c1ccncc1[N+](=O)[O-] + chlorine (ClCl) ⇌ CC(=O)c1ccnc(Cl)c1[N+](=O)[O-] + hydrogen chloride (Cl)     -1.124   -1.086
CC(=O)c1ccncc1[N+](=O)[O-] + methanol (CO) ⇌ COC(C)(O)c1ccncc1[N+](=O)[O-]                                 -0.438   0.179
CC(=O)c1cnccc1-c1ccccc1 + hydrogen cyanide (C#N) ⇌ CC(O)(C#N)c1cnccc1-c1ccccc1                             -0.329   0.208
CC(=O)c1cnccc1-c1ccccc1 + chlorine (ClCl) ⇌ CC(=O)c1cnccc1-c1cccc(Cl)c1 + hydrogen chloride (Cl)           -1.255   -1.227
CC(=O)c1cnccc1C#N + hydrogen ([H][H]) ⇌ CC(O)c1cnccc1C#N                                                   -0.709   -0.334
CC(=O)c1cnccc1C#N + nitric acid (O[N+](=O)[O-]) ⇌ CC(=O)c1cncc([N+](=O)[O-])c1C#N + water (O)              -0.885   -0.827
CC(=O)c1cnccc1C(=O)O + methane (C) ⇌ ethane (CC) + O=Cc1cnccc1C(=O)O                                       0.360    0.362
CC(=O)c1cnccc1C(=O)O + hydrogen cyanide (C#N) ⇌ CC(O)(C#N)c1cnccc1C(=O)O                                   -0.478   0.074